Conformers, calculated (gas phase, atoms numbered as in the SMILES, hydrogens last, ±0.1 kcal/mol)

O=C(O)[C@H]1CNC[C@H]1[N+](=O)[O-]:

conformer	shape	ΔE (kcal/mol)
1	O1-C2-O3-H12 -3°; O1-C2-C4-C5 17°; C7-C8-N9-O10 -98°	0.00
2	O1-C2-O3-H12 -2°; O1-C2-C4-C5 -69°; C7-C8-N9-O10 160°	1.46
3	O1-C2-O3-H12 4°; O1-C2-C4-C5 105°; C7-C8-N9-O10 162°	2.04
4	O1-C2-O3-H12 175°; O1-C2-C4-C5 143°; C7-C8-N9-O10 -147°; hydrogen bond O3-H···N6 1.85 Å	3.20
5	O1-C2-O3-H12 173°; O1-C2-C4-C5 120°; C7-C8-N9-O10 -108°; hydrogen bond O3-H···O11 1.87 Å	5.45

O=C(O)[C@H]1CNC[C@@H]1[N+](=O)[O-]:

conformer	shape	ΔE (kcal/mol)
1	O1-C2-O3-H12 0°; O1-C2-C4-C5 -113°; C7-C8-N9-O10 33°	0.00
2	O1-C2-O3-H12 0°; O1-C2-C4-C5 19°; C7-C8-N9-O10 -85°	0.80
3	O1-C2-O3-H12 -178°; O1-C2-C4-C5 3°; C7-C8-N9-O10 0°; hydrogen bond O3-H···O11 1.95 Å	1.52
4	O1-C2-O3-H12 -180°; O1-C2-C4-C5 1°; C7-C8-N9-O10 -169°; hydrogen bond O3-H···O10 1.91 Å	1.53